**Enthalpies of isomers of C9H18 (computed, gas phase, 298.15 K, from a machine-learned potential, ±1.7 kJ/mol)**

isomer	relative enthalpy (kJ/mol)
CC[C@@H]1CCC[C@H](C)C1	0.0
CC(C)[C@@H]1CC[C@H](C)C1	19.1
CC[C@@H]1CCC[C@H]1CC	26.2
C=CCCCC(C)(C)C	81.7
CCCCCC1CCC1	111.3